Computed tautomeric equilibria (gas phase, 298.15 K, ±0.5 kcal/mol):

{"tautomer_a": "CN(C)c1ccc(C(=N)O)cn1", "tautomer_b": "CN(C)c1ccc(C(N)=O)cn1", "delta_h_a_to_b_kcal_per_mol": -11.6, "delta_g_a_to_b_kcal_per_mol": -11.9, "b_at_equilibrium": ">99"}
{"tautomer_a": "CN(C)c1ccc(C(=N)O)nc1", "tautomer_b": "CN(C)c1ccc(C(N)=O)nc1", "delta_h_a_to_b_kcal_per_mol": -13.5, "delta_g_a_to_b_kcal_per_mol": -13.9, "b_at_equilibrium": ">99"}
{"tautomer_a": "CN(C)C1=CNC(=Cc2ccccc2)C=C1", "tautomer_b": "CN(C)c1ccc(Cc2ccccc2)nc1", "delta_h_a_to_b_kcal_per_mol": -18.9, "delta_g_a_to_b_kcal_per_mol": -19.4, "b_at_equilibrium": ">99"}
{"tautomer_a": "C=C(O)c1ccc(C(=O)OC)nc1", "tautomer_b": "COC(=O)c1ccc(C(C)=O)cn1", "delta_h_a_to_b_kcal_per_mol": -11.3, "delta_g_a_to_b_kcal_per_mol": -11.7, "b_at_equilibrium": ">99"}
{"tautomer_a": "C=C1C=CC(C(=O)OC)N=C1", "tautomer_b": "COC(=O)c1ccc(C)cn1", "delta_h_a_to_b_kcal_per_mol": -30.1, "delta_g_a_to_b_kcal_per_mol": -30.7, "b_at_equilibrium": ">99"}
{"tautomer_a": "C=c1ccc(=C(O)OC)nc1", "tautomer_b": "COC(=O)c1ccc(C)cn1", "delta_h_a_to_b_kcal_per_mol": -35.0, "delta_g_a_to_b_kcal_per_mol": -35.9, "b_at_equilibrium": ">99"}
{"tautomer_a": "C=c1ccc(=C(O)OC)cn1", "tautomer_b": "COC(=O)c1ccc(C)nc1", "delta_h_a_to_b_kcal_per_mol": -45.7, "delta_g_a_to_b_kcal_per_mol": -46.1, "b_at_equilibrium": ">99"}
{"tautomer_a": "C=C1C=CC(C(=O)OC)=CN1", "tautomer_b": "COC(=O)c1ccc(C)nc1", "delta_h_a_to_b_kcal_per_mol": -18.9, "delta_g_a_to_b_kcal_per_mol": -19.6, "b_at_equilibrium": ">99"}
{"tautomer_a": "C=C1C=CC(C(=O)OC)C=N1", "tautomer_b": "COC(=O)c1ccc(C)nc1", "delta_h_a_to_b_kcal_per_mol": -32.0, "delta_g_a_to_b_kcal_per_mol": -32.6, "b_at_equilibrium": ">99"}
{"tautomer_a": "COC(O)=c1ccc(=Cc2ccccc2)nc1", "tautomer_b": "COC(=O)c1ccc(Cc2ccccc2)nc1", "delta_h_a_to_b_kcal_per_mol": -40.3, "delta_g_a_to_b_kcal_per_mol": -40.0, "b_at_equilibrium": ">99"}
{"tautomer_a": "COC(=O)C1=CNC(=Cc2ccccc2)C=C1", "tautomer_b": "COC(=O)c1ccc(Cc2ccccc2)nc1", "delta_h_a_to_b_kcal_per_mol": -14.0, "delta_g_a_to_b_kcal_per_mol": -14.0, "b_at_equilibrium": ">99"}
{"tautomer_a": "COC(=O)C1C=CC(=Cc2ccccc2)N=C1", "tautomer_b": "COC(=O)c1ccc(Cc2ccccc2)nc1", "delta_h_a_to_b_kcal_per_mol": -27.9, "delta_g_a_to_b_kcal_per_mol": -27.8, "b_at_equilibrium": ">99"}
{"tautomer_a": "COC(O)=C1C=CC(=N)C=N1", "tautomer_b": "COC(=O)c1ccc(N)cn1", "delta_h_a_to_b_kcal_per_mol": -31.5, "delta_g_a_to_b_kcal_per_mol": -31.8, "b_at_equilibrium": ">99"}
{"tautomer_a": "COC(=O)C1C=CC(=N)C=N1", "tautomer_b": "COC(=O)c1ccc(N)cn1", "delta_h_a_to_b_kcal_per_mol": -29.5, "delta_g_a_to_b_kcal_per_mol": -29.3, "b_at_equilibrium": ">99"}
{"tautomer_a": "COC(O)=C1C=CC(=N)N=C1", "tautomer_b": "COC(=O)c1ccc(N)nc1", "delta_h_a_to_b_kcal_per_mol": -44.5, "delta_g_a_to_b_kcal_per_mol": -44.1, "b_at_equilibrium": ">99"}
{"tautomer_a": "COC(=O)C1C=CC(=N)N=C1", "tautomer_b": "COC(=O)c1ccc(N)nc1", "delta_h_a_to_b_kcal_per_mol": -32.7, "delta_g_a_to_b_kcal_per_mol": -32.4, "b_at_equilibrium": ">99"}
{"tautomer_a": "COC(=O)c1ccc(=N)[nH]c1", "tautomer_b": "COC(=O)c1ccc(N)nc1", "delta_h_a_to_b_kcal_per_mol": -15.1, "delta_g_a_to_b_kcal_per_mol": -15.2, "b_at_equilibrium": ">99"}
{"tautomer_a": "C=C(O)Oc1ccc(C(=O)OC)cn1", "tautomer_b": "COC(=O)c1ccc(OC(C)=O)nc1", "delta_h_a_to_b_kcal_per_mol": -21.0, "delta_g_a_to_b_kcal_per_mol": -22.0, "b_at_equilibrium": ">99"}
{"tautomer_a": "COC(=O)c1ccc(=S)[nH]c1", "tautomer_b": "COC(=O)c1ccc(S)nc1", "delta_h_a_to_b_kcal_per_mol": -0.7, "delta_g_a_to_b_kcal_per_mol": -1.1, "b_at_equilibrium": 86}
{"tautomer_a": "COC(O)=C1C=CC(=S)N=C1", "tautomer_b": "COC(=O)c1ccc(S)nc1", "delta_h_a_to_b_kcal_per_mol": -39.6, "delta_g_a_to_b_kcal_per_mol": -39.7, "b_at_equilibrium": ">99"}
{"tautomer_a": "COC(=O)C1C=CC(=S)N=C1", "tautomer_b": "COC(=O)c1ccc(S)nc1", "delta_h_a_to_b_kcal_per_mol": -31.3, "delta_g_a_to_b_kcal_per_mol": -31.3, "b_at_equilibrium": ">99"}
{"tautomer_a": "C=C(O)c1ccc(OC)nc1", "tautomer_b": "COc1ccc(C(C)=O)cn1", "delta_h_a_to_b_kcal_per_mol": -13.1, "delta_g_a_to_b_kcal_per_mol": -13.5, "b_at_equilibrium": ">99"}